Reaction energies, computed (isolated molecules, 298.15 K, ±3 kJ/mol)

{"reaction": "CCOC(=O)NCc1ccccc1 + O ⇌ CCO + O=C(O)NCc1ccccc1", "reaction_enthalpy_kj_per_mol": 17.4}
{"reaction": "CCOC(=O)NCc1ccccc1 + C ⇌ CCOC(=O)NC + Cc1ccccc1", "reaction_enthalpy_kj_per_mol": 17.1}
{"reaction": "CCOC(=O)NCc1ccccc1 + O ⇌ CCOC(=O)O + NCc1ccccc1", "reaction_enthalpy_kj_per_mol": 36.4}
{"reaction": "CCOC(=O)NCc1ccccc1 + ClCl ⇌ CCOC(=O)NCc1ccc(Cl)cc1 + Cl", "reaction_enthalpy_kj_per_mol": -123.3}
{"reaction": "CCOC(=O)NCc1ccccc1 + O[N+](=O)[O-] ⇌ CCOC(=O)NCc1cccc([N+](=O)[O-])c1 + O", "reaction_enthalpy_kj_per_mol": -128.7}
{"reaction": "CCOC(=O)NCc1ccccc1 + ClCl ⇌ CCOC(=O)NCc1cccc(Cl)c1 + Cl", "reaction_enthalpy_kj_per_mol": -123.4}
{"reaction": "CCOC(=O)NCc1ccccc1 + O[N+](=O)[O-] ⇌ CCOC(=O)NCc1ccccc1[N+](=O)[O-] + O", "reaction_enthalpy_kj_per_mol": -126.6}
{"reaction": "CCOC(=O)NCc1ccccc1 + ClCl ⇌ CCOC(=O)NC(Cl)c1ccccc1 + Cl", "reaction_enthalpy_kj_per_mol": -122.2}